## Effects of one substituent, computed (isolated molecules, 298.15 K, ±0.03 eV)

### Bond dissociation enthalpy

{"substituent": "vinyl", "molecule": "C=Cc1ccncc1CO", "product": "C=Cc1c[c]ncc1CO + [H]", "bond_dissociation_enthalpy_ev": 4.662}
{"substituent": "nitro", "molecule": "O=[N+]([O-])c1ccncc1CO", "product": "O=[N+]([O-])c1c[c]ncc1CO + [H]", "bond_dissociation_enthalpy_ev": 4.712}
{"substituent": "hydroxy", "molecule": "OCc1cnccc1O", "product": "OCc1cn[c]cc1O + [H]", "bond_dissociation_enthalpy_ev": 4.670}
{"substituent": "amino", "molecule": "Nc1ccncc1CO", "product": "Nc1c[c]ncc1CO + [H]", "bond_dissociation_enthalpy_ev": 4.654}
{"substituent": "dimethylamino", "molecule": "CN(C)c1ccncc1CO", "product": "CN(C)c1c[c]ncc1CO + [H]", "bond_dissociation_enthalpy_ev": 4.654}
{"substituent": "carbamoyl", "molecule": "NC(=O)c1ccncc1CO", "product": "NC(=O)c1c[c]ncc1CO + [H]", "bond_dissociation_enthalpy_ev": 4.668}
{"substituent": "cyano", "molecule": "N#Cc1ccncc1CO", "product": "N#Cc1c[c]ncc1CO + [H]", "bond_dissociation_enthalpy_ev": 4.686}
{"substituent": "H", "molecule": "OCc1cccnc1", "product": "OCc1cc[c]nc1 + [H]", "bond_dissociation_enthalpy_ev": 4.657}

### Hydrolysis of the C(=O)-O bond with O

{"substituent": "trifluoromethyl", "molecule": "CC(C)COC(=O)C(N)C(F)(F)F", "product": "CC(C)CO + NC(C(=O)O)C(F)(F)F", "reaction_enthalpy_ev": 0.266}
{"substituent": "cyclopropyl", "molecule": "CC(C)COC(=O)C(N)C1CC1", "product": "CC(C)CO + NC(C(=O)O)C1CC1", "reaction_enthalpy_ev": 0.219}
{"substituent": "hydroxy", "molecule": "CC(C)COC(=O)C(N)O", "product": "CC(C)CO + NC(O)C(=O)O", "reaction_enthalpy_ev": 0.198}
{"substituent": "bromo", "molecule": "CC(C)COC(=O)C(N)Br", "product": "CC(C)CO + NC(Br)C(=O)O", "reaction_enthalpy_ev": 0.284}
{"substituent": "cyano", "molecule": "CC(C)COC(=O)C(N)C#N", "product": "CC(C)CO + N#CC(N)C(=O)O", "reaction_enthalpy_ev": 0.283}
{"substituent": "phenyl", "molecule": "CC(C)COC(=O)C(N)c1ccccc1", "product": "CC(C)CO + NC(C(=O)O)c1ccccc1", "reaction_enthalpy_ev": 0.257}
{"substituent": "acetyl", "molecule": "CC(=O)C(N)C(=O)OCC(C)C", "product": "CC(=O)C(N)C(=O)O + CC(C)CO", "reaction_enthalpy_ev": 0.121}
{"substituent": "tert-butyl", "molecule": "CC(C)COC(=O)C(N)C(C)(C)C", "product": "CC(C)(C)C(N)C(=O)O + CC(C)CO", "reaction_enthalpy_ev": 0.241}

{"substituent": "acetamido", "molecule": "CC(=O)NCOC(=O)C(N)C(F)(F)F", "product": "CC(=O)NCO + NC(C(=O)O)C(F)(F)F", "reaction_enthalpy_ev": 0.138}
{"substituent": "trifluoromethyl", "molecule": "NC(C(=O)OCC(F)(F)F)C(F)(F)F", "product": "NC(C(=O)O)C(F)(F)F + OCC(F)(F)F", "reaction_enthalpy_ev": 0.066}
{"substituent": "carbamoyl", "molecule": "NC(=O)COC(=O)C(N)C(F)(F)F", "product": "NC(=O)CO + NC(C(=O)O)C(F)(F)F", "reaction_enthalpy_ev": 0.108}
{"substituent": "dimethylamino", "molecule": "CN(C)COC(=O)C(N)C(F)(F)F", "product": "CN(C)CO + NC(C(=O)O)C(F)(F)F", "reaction_enthalpy_ev": 0.242}
{"substituent": "acetyl", "molecule": "CC(=O)COC(=O)C(N)C(F)(F)F", "product": "CC(=O)CO + NC(C(=O)O)C(F)(F)F", "reaction_enthalpy_ev": 0.041}
{"substituent": "methylthio", "molecule": "CSCOC(=O)C(N)C(F)(F)F", "product": "CSCO + NC(C(=O)O)C(F)(F)F", "reaction_enthalpy_ev": 0.140}
{"substituent": "formyl", "molecule": "NC(C(=O)OCC=O)C(F)(F)F", "product": "NC(C(=O)O)C(F)(F)F + O=CCO", "reaction_enthalpy_ev": 0.037}
{"substituent": "fluoro", "molecule": "NC(C(=O)OCF)C(F)(F)F", "product": "NC(C(=O)O)C(F)(F)F + OCF", "reaction_enthalpy_ev": -0.025}